**Calculated geometry (isolated molecules, Å, at the energy minimum)**

CS(=O)(=O)N1CC[C@@H](C(F)(F)F)C1, C6H10F3NO2S

23
C6H10F3NO2S
H 1.058 1.862 3.008
N 1.068 -0.098 -0.045
C 0.359 0.637 -1.102
H -1.113 -2.392 -0.912
S 1.825 0.718 1.136
O 2.435 1.852 0.523
H 1.036 0.835 -1.930
F -2.015 0.169 0.432
H -0.929 -0.280 -2.603
C -2.084 0.090 -0.908
H 0.376 -2.100 -1.810
C 0.480 -1.414 0.225
F -3.054 -0.781 -1.201
C -0.768 -0.311 -1.527
H 0.005 0.478 2.620
F -2.483 1.290 -1.346
H -0.100 1.987 1.658
H -0.187 -1.389 1.090
H -0.019 1.597 -0.748
O 2.581 -0.241 1.875
H 1.265 -2.139 0.413
C 0.557 1.320 2.211
C -0.295 -1.691 -1.057

Rotational constants (GHz): 1.455, 0.457, 0.428

O=C1C[C@@H](C2CC2)CCN1, C8H13NO

23
C8H13NO
H 0.480 -2.031 -0.295
H 0.055 -1.497 1.331
H -3.489 -0.923 0.620
C 1.565 0.449 0.029
N -2.503 -0.721 0.598
O -3.090 1.385 1.138
C -0.763 0.998 0.750
C 2.514 0.152 -1.095
C 0.111 0.091 -0.110
C -0.164 -1.357 0.270
C -2.219 0.591 0.829
H 1.961 0.337 1.032
H 1.462 2.074 -1.470
H -1.859 -2.683 0.402
H -0.170 0.227 -1.162
C -1.615 -1.702 -0.005
H 2.876 2.212 -0.333
H -0.386 0.993 1.777
C 2.131 1.575 -0.784
H -0.736 2.031 0.409
H 2.099 -0.291 -1.990
H 3.515 -0.167 -0.852
H -1.776 -1.745 -1.087

Rotational constants (GHz): 2.612, 0.844, 0.675

Fc1ccc(-c2cccc(CC3CC3)c2)cc1, C16H15F

32
C16H15F
C 0.902 -0.419 0.842
H 2.735 -2.149 1.832
H -3.477 0.661 1.210
H -1.979 1.128 -2.194
C 3.794 -2.669 -1.315
F 4.703 -3.385 -1.998
H 1.338 -0.431 -1.829
C 2.938 -1.837 -2.013
H 2.211 0.060 2.477
H -2.955 -0.134 -0.267
H 4.427 -3.456 0.566
C -2.813 1.989 -0.332
H -4.427 1.275 -1.669
H -1.771 1.598 2.795
H -4.301 3.089 -1.571
C 3.745 -2.789 0.061
C 1.999 -1.103 -1.299
C 1.912 -1.197 0.093
C -3.814 2.135 -1.440
C 1.213 0.160 2.074
C -0.387 -0.252 0.329
H 0.502 1.330 3.722
H -2.624 2.871 0.266
C -2.724 0.682 0.420
H -1.843 2.940 -2.095
H 3.017 -1.764 -3.087
C -1.025 1.038 2.246
C -1.358 0.472 1.015
H -0.646 -0.723 -0.611
C 0.252 0.882 2.771
C -2.342 2.046 -1.755
C 2.799 -2.047 0.758

Rotational constants (GHz): 0.928, 0.218, 0.182

O/N=C/Oc1nnsn1, C2H2N4O2S

11
C2H2N4O2S
H -0.106 1.377 0.010
S -2.523 -1.339 -1.578
O 1.541 2.493 1.361
C -0.481 -1.047 -0.483
N -1.573 -2.687 -1.421
N -0.483 -2.379 -0.802
N 1.601 1.106 1.191
O 0.597 -0.602 0.167
C 0.649 0.736 0.445
H 2.290 2.659 1.936
N -1.513 -0.317 -0.826

Rotational constants (GHz): 5.442, 0.663, 0.591